# Enthalpies of homolysis (calculated, isolated molecules, 298.15 K, some bonds left out, ±0.5 kcal/mol)

## C=COC(=O)CCl

{"bond": "C-O", "radicals_formed": "[CH]=C + [O]C(=O)CCl", "enthalpy_of_homolysis_kcal_per_mol": 101.1}
{"bond": "C-O", "radicals_formed": "C=C[O] + O=[C]CCl", "enthalpy_of_homolysis_kcal_per_mol": 74.2}
{"bond": "C-C", "radicals_formed": "C=CO[C]=O + [CH2]Cl", "enthalpy_of_homolysis_kcal_per_mol": 87.5}
{"bond": "C-Cl", "radicals_formed": "[CH2]C(=O)OC=C + [Cl]", "enthalpy_of_homolysis_kcal_per_mol": 75.7}
{"bond": "C-H", "radicals_formed": "[CH]=COC(=O)CCl + [H]", "enthalpy_of_homolysis_kcal_per_mol": 114.2}
{"bond": "C-H", "radicals_formed": "C=[C]OC(=O)CCl + [H]", "enthalpy_of_homolysis_kcal_per_mol": 113.4}
{"bond": "C-H", "radicals_formed": "C=COC(=O)[CH]Cl + [H]", "enthalpy_of_homolysis_kcal_per_mol": 91.1}

## C=COC(=O)CN

{"bond": "C-O", "radicals_formed": "C=C[O] + NC[C]=O", "enthalpy_of_homolysis_kcal_per_mol": 75.7}
{"bond": "C-C", "radicals_formed": "C=CO[C]=O + [CH2]N", "enthalpy_of_homolysis_kcal_per_mol": 86.9}
{"bond": "C-N", "radicals_formed": "[CH2]C(=O)OC=C + [NH2]", "enthalpy_of_homolysis_kcal_per_mol": 82.2}
{"bond": "C-H", "radicals_formed": "[CH]=COC(=O)CN + [H]", "enthalpy_of_homolysis_kcal_per_mol": 114.2}
{"bond": "C-H", "radicals_formed": "C=[C]OC(=O)CN + [H]", "enthalpy_of_homolysis_kcal_per_mol": 112.9}
{"bond": "C-H", "radicals_formed": "C=COC(=O)[CH]N + [H]", "enthalpy_of_homolysis_kcal_per_mol": 79.8}
{"bond": "N-H", "radicals_formed": "C=COC(=O)C[NH] + [H]", "enthalpy_of_homolysis_kcal_per_mol": 100.9}

## C=COC(=O)COC

{"bond": "C-O", "radicals_formed": "[CH]=C + COCC([O])=O", "enthalpy_of_homolysis_kcal_per_mol": 101.6}
{"bond": "C-O", "radicals_formed": "C=C[O] + COC[C]=O", "enthalpy_of_homolysis_kcal_per_mol": 75.1}
{"bond": "C-C", "radicals_formed": "C=CO[C]=O + [CH2]OC", "enthalpy_of_homolysis_kcal_per_mol": 87.8}
{"bond": "C-O", "radicals_formed": "[CH2]C(=O)OC=C + C[O]", "enthalpy_of_homolysis_kcal_per_mol": 78.9}
{"bond": "C-O", "radicals_formed": "C=COC(=O)C[O] + [CH3]", "enthalpy_of_homolysis_kcal_per_mol": 85.4}
{"bond": "C-H", "radicals_formed": "[CH]=COC(=O)COC + [H]", "enthalpy_of_homolysis_kcal_per_mol": 114.2}
{"bond": "C-H", "radicals_formed": "C=[C]OC(=O)COC + [H]", "enthalpy_of_homolysis_kcal_per_mol": 113.0}
{"bond": "C-H", "radicals_formed": "C=COC(=O)[CH]OC + [H]", "enthalpy_of_homolysis_kcal_per_mol": 87.3}
{"bond": "C-H", "radicals_formed": "[CH2]OCC(=O)OC=C + [H]", "enthalpy_of_homolysis_kcal_per_mol": 97.8}

## C=COC(=O)COc1ccccc1

{"bond": "C-O", "radicals_formed": "[CH]=C + [O]C(=O)COc1ccccc1", "enthalpy_of_homolysis_kcal_per_mol": 101.7}
{"bond": "C-O", "radicals_formed": "C=C[O] + O=[C]COc1ccccc1", "enthalpy_of_homolysis_kcal_per_mol": 75.4}
{"bond": "C-C", "radicals_formed": "C=CO[C]=O + [CH2]Oc1ccccc1", "enthalpy_of_homolysis_kcal_per_mol": 87.9}
{"bond": "C-O", "radicals_formed": "[CH2]C(=O)OC=C + [O]c1ccccc1", "enthalpy_of_homolysis_kcal_per_mol": 59.1}
{"bond": "C-O", "radicals_formed": "C=COC(=O)C[O] + [c]1ccccc1", "enthalpy_of_homolysis_kcal_per_mol": 102.2}
{"bond": "C-H", "radicals_formed": "[CH]=COC(=O)COc1ccccc1 + [H]", "enthalpy_of_homolysis_kcal_per_mol": 114.4}
{"bond": "C-H", "radicals_formed": "C=[C]OC(=O)COc1ccccc1 + [H]", "enthalpy_of_homolysis_kcal_per_mol": 113.1}
{"bond": "C-H", "radicals_formed": "C=COC(=O)[CH]Oc1ccccc1 + [H]", "enthalpy_of_homolysis_kcal_per_mol": 88.4}
{"bond": "C-H", "radicals_formed": "C=COC(=O)COc1[c]cccc1 + [H]", "enthalpy_of_homolysis_kcal_per_mol": 112.2}
{"bond": "C-H", "radicals_formed": "C=COC(=O)COc1c[c]ccc1 + [H]", "enthalpy_of_homolysis_kcal_per_mol": 112.7}
{"bond": "C-H", "radicals_formed": "C=COC(=O)COc1cc[c]cc1 + [H]", "enthalpy_of_homolysis_kcal_per_mol": 113.8}

## C=COC(=O)CS

{"bond": "C-O", "radicals_formed": "[CH]=C + [O]C(=O)CS", "enthalpy_of_homolysis_kcal_per_mol": 100.4}
{"bond": "C-O", "radicals_formed": "C=C[O] + O=[C]CS", "enthalpy_of_homolysis_kcal_per_mol": 75.0}
{"bond": "C-C", "radicals_formed": "C=CO[C]=O + [CH2]S", "enthalpy_of_homolysis_kcal_per_mol": 85.2}
{"bond": "C-S", "radicals_formed": "[CH2]C(=O)OC=C + [SH]", "enthalpy_of_homolysis_kcal_per_mol": 68.5}
{"bond": "C-H", "radicals_formed": "[CH]=COC(=O)CS + [H]", "enthalpy_of_homolysis_kcal_per_mol": 114.1}
{"bond": "C-H", "radicals_formed": "C=[C]OC(=O)CS + [H]", "enthalpy_of_homolysis_kcal_per_mol": 113.2}
{"bond": "C-H", "radicals_formed": "C=COC(=O)[CH]S + [H]", "enthalpy_of_homolysis_kcal_per_mol": 83.3}
{"bond": "S-H", "radicals_formed": "C=COC(=O)C[S] + [H]", "enthalpy_of_homolysis_kcal_per_mol": 87.7}

## C=COC(=O)CSC

{"bond": "C-O", "radicals_formed": "[CH]=C + CSCC([O])=O", "enthalpy_of_homolysis_kcal_per_mol": 97.8}
{"bond": "C-O", "radicals_formed": "C=C[O] + CSC[C]=O", "enthalpy_of_homolysis_kcal_per_mol": 75.5}
{"bond": "C-C", "radicals_formed": "C=CO[C]=O + [CH2]SC", "enthalpy_of_homolysis_kcal_per_mol": 84.9}
{"bond": "C-S", "radicals_formed": "[CH2]C(=O)OC=C + C[S]", "enthalpy_of_homolysis_kcal_per_mol": 67.9}
{"bond": "C-S", "radicals_formed": "C=COC(=O)C[S] + [CH3]", "enthalpy_of_homolysis_kcal_per_mol": 75.3}
{"bond": "C-H", "radicals_formed": "[CH]=COC(=O)CSC + [H]", "enthalpy_of_homolysis_kcal_per_mol": 114.2}
{"bond": "C-H", "radicals_formed": "C=[C]OC(=O)CSC + [H]", "enthalpy_of_homolysis_kcal_per_mol": 113.0}
{"bond": "C-H", "radicals_formed": "C=COC(=O)[CH]SC + [H]", "enthalpy_of_homolysis_kcal_per_mol": 85.2}
{"bond": "C-H", "radicals_formed": "[CH2]SCC(=O)OC=C + [H]", "enthalpy_of_homolysis_kcal_per_mol": 94.8}

## C=COC(=O)C[N+](=O)[O-]

{"bond": "C-O", "radicals_formed": "[CH]=C + [O]C(=O)C[N+](=O)[O-]", "enthalpy_of_homolysis_kcal_per_mol": 103.5}
{"bond": "C-O", "radicals_formed": "C=C[O] + O=[C]C[N+](=O)[O-]", "enthalpy_of_homolysis_kcal_per_mol": 75.8}
{"bond": "C-C", "radicals_formed": "C=CO[C]=O + [CH2][N+](=O)[O-]", "enthalpy_of_homolysis_kcal_per_mol": 87.6}
{"bond": "C-H", "radicals_formed": "[CH]=COC(=O)C[N+](=O)[O-] + [H]", "enthalpy_of_homolysis_kcal_per_mol": 114.4}
{"bond": "C-H", "radicals_formed": "C=[C]OC(=O)C[N+](=O)[O-] + [H]", "enthalpy_of_homolysis_kcal_per_mol": 114.0}
{"bond": "C-H", "radicals_formed": "C=COC(=O)[CH][N+](=O)[O-] + [H]", "enthalpy_of_homolysis_kcal_per_mol": 98.9}
{"bond": "C-N", "radicals_formed": "[CH2]C(=O)OC=C + O=[N+][O-]", "enthalpy_of_homolysis_kcal_per_mol": 50.8}

## C=COC(=O)Cc1ccc(C(F)(F)F)cc1

{"bond": "C-O", "radicals_formed": "[CH]=C + [O]C(=O)Cc1ccc(C(F)(F)F)cc1", "enthalpy_of_homolysis_kcal_per_mol": 100.9}
{"bond": "C-O", "radicals_formed": "C=C[O] + O=[C]Cc1ccc(C(F)(F)F)cc1", "enthalpy_of_homolysis_kcal_per_mol": 76.1}
{"bond": "C-C", "radicals_formed": "C=CO[C]=O + [CH2]c1ccc(C(F)(F)F)cc1", "enthalpy_of_homolysis_kcal_per_mol": 80.3}
{"bond": "C-C", "radicals_formed": "[CH2]C(=O)OC=C + FC(F)(F)c1cc[c]cc1", "enthalpy_of_homolysis_kcal_per_mol": 98.2}
{"bond": "C-C", "radicals_formed": "C=COC(=O)Cc1cc[c]cc1 + F[C](F)F", "enthalpy_of_homolysis_kcal_per_mol": 110.6}
{"bond": "C-F", "radicals_formed": "C=COC(=O)Cc1ccc([C](F)F)cc1 + [F]", "enthalpy_of_homolysis_kcal_per_mol": 119.1}
{"bond": "C-H", "radicals_formed": "[CH]=COC(=O)Cc1ccc(C(F)(F)F)cc1 + [H]", "enthalpy_of_homolysis_kcal_per_mol": 114.1}
{"bond": "C-H", "radicals_formed": "C=[C]OC(=O)Cc1ccc(C(F)(F)F)cc1 + [H]", "enthalpy_of_homolysis_kcal_per_mol": 113.1}
{"bond": "C-H", "radicals_formed": "C=COC(=O)[CH]c1ccc(C(F)(F)F)cc1 + [H]", "enthalpy_of_homolysis_kcal_per_mol": 84.3}
{"bond": "C-H", "radicals_formed": "C=COC(=O)Cc1[c]cc(C(F)(F)F)cc1 + [H]", "enthalpy_of_homolysis_kcal_per_mol": 113.7}
{"bond": "C-H", "radicals_formed": "C=COC(=O)Cc1c[c]c(C(F)(F)F)cc1 + [H]", "enthalpy_of_homolysis_kcal_per_mol": 114.2}